# Conformers of N[C@@H](C[P@@](CO)c1ccncc1Br)C(F)(F)F (calculated, gas phase, atoms numbered as in the SMILES, hydrogens last, ±0.1 kcal/mol)

conformer: shape | energy above the lowest (kcal/mol)
1: H18-N1-C2-C3 -175°; N1-C2-C3-P4 -58°; C2-C3-P4-C5 -28°; C3-P4-C5-O6 -66°; P4-C5-O6-H25 -62° | 0.00
2: H18-N1-C2-C3 177°; N1-C2-C3-P4 -128°; C2-C3-P4-C5 -46°; C3-P4-C5-O6 65°; P4-C5-O6-H25 177° | 1.12
3: H18-N1-C2-C3 -180°; N1-C2-C3-P4 -44°; C2-C3-P4-C5 -158°; C3-P4-C5-O6 -72°; P4-C5-O6-H25 -64° | 1.51
4: H18-N1-C2-C3 174°; N1-C2-C3-P4 -66°; C2-C3-P4-C5 -179°; C3-P4-C5-O6 170°; P4-C5-O6-H25 55° | 1.67
5: H18-N1-C2-C3 74°; N1-C2-C3-P4 -60°; C2-C3-P4-C5 -36°; C3-P4-C5-O6 75°; P4-C5-O6-H25 87°; hydrogen bond N1-H···O6 2.21 Å | 2.52